**Conformers, computed (isolated molecules, atoms numbered as in the SMILES, hydrogens last, from a machine-learned potential, ±0.004 eV)**

COC(=O)Cc1cccc(-c2ccc(C)cc2)c1

conformer  shape                                                                     relative energy (eV)
1          C1-O2-C3-O4 -2°; O2-C3-C5-C6 -91°; C3-C5-C6-C7 112°; C9-C10-C11-C12 37°   0.000
2          C1-O2-C3-O4 -2°; O2-C3-C5-C6 -88°; C3-C5-C6-C7 -67°; C9-C10-C11-C12 141°  0.006
3          C1-O2-C3-O4 2°; O2-C3-C5-C6 79°; C3-C5-C6-C7 83°; C9-C10-C11-C12 38°      0.006
4          C1-O2-C3-O4 2°; O2-C3-C5-C6 78°; C3-C5-C6-C7 -103°; C9-C10-C11-C12 37°    0.012
5          C1-O2-C3-O4 1°; O2-C3-C5-C6 -158°; C3-C5-C6-C7 118°; C9-C10-C11-C12 39°   0.018

CCOc1cc2c(CO)cncc2cc1C(C)=O

conformer  shape                                                                                         relative energy (eV)
1          C1-C2-O3-C4 179°; C2-O3-C4-C5 -1°; C6-C7-C8-O9 62°; C7-C8-O9-H27 54°; C14-C15-C16-C17 151°    0.000
2          C1-C2-O3-C4 -79°; C2-O3-C4-C5 -1°; C6-C7-C8-O9 62°; C7-C8-O9-H27 55°; C14-C15-C16-C17 -152°   0.043
3          C1-C2-O3-C4 179°; C2-O3-C4-C5 0°; C6-C7-C8-O9 -174°; C7-C8-O9-H27 66°; C14-C15-C16-C17 -152°  0.091
4          C1-C2-O3-C4 79°; C2-O3-C4-C5 2°; C6-C7-C8-O9 179°; C7-C8-O9-H27 180°; C14-C15-C16-C17 152°    0.168

C[P@@](CC(C)(C)C)c1ccno1

conformer  shape                                                  relative energy (eV)
1          C1-P2-C3-C4 -174°; P2-C3-C4-C5 -59°; C1-P2-C8-C9 119°  0.000
2          C1-P2-C3-C4 -98°; P2-C3-C4-C5 56°; C1-P2-C8-C9 132°    0.035

NC(=O)c1cc2ccccc2[nH]1

conformer  shape                                  relative energy (eV)
1          H13-N1-C2-O3 170°; N1-C2-C4-C5 0°      0.000
2          H13-N1-C2-O3 -150°; N1-C2-C4-C5 -161°  0.190

O=C(CCc1ccccc1)SCc1ccccc1

conformer  shape                                                                                         relative energy (eV)
1          O1-C2-C3-C4 63°; C2-C3-C4-C5 64°; C3-C4-C5-C6 85°; O1-C2-S11-C12 -3°; C2-S11-C12-C13 -85°     0.000
2          O1-C2-C3-C4 -64°; C2-C3-C4-C5 -61°; C3-C4-C5-C6 -81°; O1-C2-S11-C12 3°; C2-S11-C12-C13 83°    0.001
3          O1-C2-C3-C4 47°; C2-C3-C4-C5 65°; C3-C4-C5-C6 83°; O1-C2-S11-C12 3°; C2-S11-C12-C13 88°       0.075
4          O1-C2-C3-C4 54°; C2-C3-C4-C5 63°; C3-C4-C5-C6 82°; O1-C2-S11-C12 0°; C2-S11-C12-C13 -178°     0.105
5          O1-C2-C3-C4 70°; C2-C3-C4-C5 -177°; C3-C4-C5-C6 92°; O1-C2-S11-C12 -1°; C2-S11-C12-C13 -176°  0.145